**Deprotonation enthalpies (computed, gas phase, 298.15 K, from a machine-learned potential, ±0.5 kcal/mol)**

**CC(=O)c1cnccc1C(C)C**

ion formed: atom, deprotonation enthalpy (kcal/mol)
[CH2-]C(=O)c1cnccc1C(C)C: C, 355.6

**CC(=O)c1cnccc1C=O**

[CH2-]C(=O)c1cnccc1C=O: C, 348.2

**CC(=O)c1cnccc1CN**

[CH2-]C(=O)c1cnccc1CN: C, 351.9
CC(=O)c1cnccc1C[NH-]: N, 377.9